A relaxed molecule: calculated positions (Å); atoms in no particular order

14
C6H6F2
H 0.647 -1.268 -3.060
C -0.081 -0.857 0.244
C -0.693 0.402 0.783
F 0.055 2.381 -0.230
C 0.356 -1.469 -0.979
C 0.319 -0.806 -2.141
C -0.304 -0.846 1.523
H -0.041 0.212 -2.181
H -1.740 0.624 0.591
H 1.203 1.401 1.073
H -0.310 -1.332 2.479
C 0.150 1.627 0.903
F -0.285 2.419 1.922
H 0.723 -2.486 -0.927

Bonds of each atom but hydrogen, with their lengths:
C2: C3 1.500, C5 1.436, C7 1.298
C3: C2 1.500, C7 1.502, H9 1.087, C12 1.492
F4: C12 1.364
C5: C2 1.436, C6 1.338, H14 1.082
C6: H1 1.080, C5 1.338, H8 1.081
C7: C2 1.298, C3 1.502, H11 1.072
C12: C3 1.492, F4 1.364, H10 1.090, F13 1.362
F13: C12 1.362

Double bonds: C2=C7, C5=C6

SMILES: C=CC1=C[C@H]1C(F)F

Atoms in the order of the SMILES: C6, C5, C2, C7, C3, C12, F13, F4